Calculated geometry and vibrations of C[Si](C)(C)/C=C(/c1ccc(N)cc1)C1CC1, C14H21NSi (isolated molecules, Å, at the energy minimum)

Harmonic vibrations (cm^-1): 32, 48, 52, 71, 83, 115, 139, 149, 161, 166, 178, 191, 200, 213, 221, 277, 286, 311, 314, 346, 376, 418, 443, 509, 569, 600, 626, 630, 649, 675, 686, 698, 702, 739, 758, 768, 781, 803, 827, 830, 835, 840, 857, 858, 876, 883, 903, 956, 962, 975, 1002, 1033, 1056, 1081, 1092, 1122, 1132, 1147, 1200, 1207, 1226, 1247, 1282, 1284, 1291, 1300, 1308, 1332, 1355, 1408, 1457, 1462, 1462, 1463, 1469, 1472, 1474, 1480, 1514, 1554, 1613, 1634, 1654, 1672, 3024, 3027, 3028, 3095, 3104, 3105, 3106, 3109, 3124, 3125, 3139, 3141, 3147, 3168, 3169, 3190, 3194, 3228, 3242, 3567, 3670
Zero-point energy: 196.9 kcal/mol
Entropy at 298.15 K (vibrations below 60 cm^-1 counted as 60): 581.5 J/(mol K)
Rotational constants (GHz): 0.898, 0.238, 0.209

37
C[Si](C)(C)/C=C(/c1ccc(N)cc1)C1CC1
C 3.3061 2.4069 1.6130
C -0.2950 -0.0819 -1.0831
C -1.0730 -2.0423 1.3794
H 0.1906 1.4538 2.5418
C -1.4513 -2.7582 -2.1596
C 3.3828 1.7024 0.4095
H 2.0656 2.8305 3.3132
H -2.0487 -2.4457 1.6069
N 4.4010 3.1353 2.0835
C -0.3439 -1.2828 2.4498
C -1.8205 -0.1397 -3.6344
H -1.8242 0.0218 1.4816
H -1.9757 0.9380 -3.5659
H -1.5005 -3.2982 -1.2149
H 0.3846 0.4409 -1.7552
H -0.4745 -2.6376 0.7069
H -4.1790 -0.9867 -1.6888
H 4.1597 3.8758 2.7204
H 5.0184 3.4642 1.3602
H 0.7313 -1.3800 2.4823
C 2.1392 2.3027 2.3706
C -0.0265 0.0489 0.2330
H -3.4098 -1.1593 -0.1109
H -0.4780 -2.9552 -2.6109
H 2.4067 0.3866 -0.9552
H -0.8216 -1.1661 3.4108
H 4.2916 1.7464 -0.1772
C -3.3570 -0.6332 -1.0631
C -0.9248 -0.5465 1.2764
H -2.6438 -0.5600 -4.2142
H -0.8992 -0.3083 -4.1950
H -3.5158 0.4294 -0.8733
Si -1.7281 -0.9202 -1.9364
C 2.3143 0.9351 -0.0275
C 1.1340 0.8336 0.7153
C 1.0803 1.5218 1.9311
H -2.2153 -3.1724 -2.8206